# Reaction enthalpies from bond strengths, calculated (isolated molecules, 298.15 K, bond dissociation enthalpies in kJ/mol, machine-learned potential, ±2 kJ/mol)

C=CN(C)CCC#N + CCl → CC#N + C=CN(C)CCCl
Broken: C-C in C=CN(C)CCC#N 506.3, C-Cl in CCl 349.7
Formed: C-C in CC#N 511.7, C-Cl in C=CN(C)CCCl 355.0
ΔH = 856.0 - 866.7 = -10.7 kJ/mol